**Enthalpies of homolysis, calculated (isolated molecules, 298.15 K, machine-learned potential, ±3 kJ/mol)**

COC(CC1CCCO1)Oc1cc(NN)c2cccc(SC)c2c1:

| bond | radicals formed | enthalpy of homolysis (kJ/mol) |
| --- | --- | --- |
| C-H | COC(CC1CCCO1)Oc1[c]c(NN)c2cccc(SC)c2c1 + [H] | 479.3 |
| C-H | COC(CC1CCCO1)Oc1[c]c2c(SC)cccc2c(NN)c1 + [H] | 475.2 |
| C-H | COC(CC1CCCO1)Oc1cc(NN)c2cc[c]c(SC)c2c1 + [H] | 473.0 |
| C-H | COC(CC1CCCO1)Oc1cc(NN)c2c[c]cc(SC)c2c1 + [H] | 472.4 |
| C-H | COC(CC1CCCO1)Oc1cc(NN)c2[c]ccc(SC)c2c1 + [H] | 463.7 |
| C-O | COC([O])CC1CCCO1 + CSc1cccc2c(NN)c[c]cc12 | 431.9 |
| C-H | COC([CH]C1CCCO1)Oc1cc(NN)c2cccc(SC)c2c1 + [H] | 429.4 |
| C-H | COC(CC1[CH]CCO1)Oc1cc(NN)c2cccc(SC)c2c1 + [H] | 412.8 |
| C-H | COC(CC1C[CH]CO1)Oc1cc(NN)c2cccc(SC)c2c1 + [H] | 411.6 |
| C-H | [CH2]OC(CC1CCCO1)Oc1cc(NN)c2cccc(SC)c2c1 + [H] | 409.6 |
| C-H | CO[C](CC1CCCO1)Oc1cc(NN)c2cccc(SC)c2c1 + [H] | 404.3 |
| C-H | [CH2]Sc1cccc2c(NN)cc(OC(CC3CCCO3)OC)cc12 + [H] | 396.4 |
| C-C | CO[CH]Oc1cc(NN)c2cccc(SC)c2c1 + [CH2]C1CCCO1 | 394.9 |
| C-H | COC(CC1CC[CH]O1)Oc1cc(NN)c2cccc(SC)c2c1 + [H] | 394.5 |
| C-H | COC(C[C]1CCCO1)Oc1cc(NN)c2cccc(SC)c2c1 + [H] | 393.3 |
| C-O | C[O] + CSc1cccc2c(NN)cc(O[CH]CC3CCCO3)cc12 | 387.4 |
| C-C | [CH2]C(OC)Oc1cc(NN)c2cccc(SC)c2c1 + [CH]1CCCO1 | 374.9 |
| C-S | COC(CC1CCCO1)Oc1cc(NN)c2ccc[c]c2c1 + C[S] | 367.5 |
| C-N | COC(CC1CCCO1)Oc1c[c]c2cccc(SC)c2c1 + [NH]N | 352.2 |
| C-O | [CH3] + CSc1cccc2c(NN)cc(OC([O])CC3CCCO3)cc12 | 350.5 |
| N-H | COC(CC1CCCO1)Oc1cc(N[NH])c2cccc(SC)c2c1 + [H] | 340.5 |
| N-H | COC(CC1CCCO1)Oc1cc([N]N)c2cccc(SC)c2c1 + [H] | 316.5 |
| C-O | CO[CH]CC1CCCO1 + CSc1cccc2c(NN)cc([O])cc12 | 289.2 |
| C-S | COC(CC1CCCO1)Oc1cc(NN)c2cccc([S])c2c1 + [CH3] | 274.0 |
| N-N | COC(CC1CCCO1)Oc1cc([NH])c2cccc(SC)c2c1 + [NH2] | 220.5 |

COC(CN)C(OC(=O)c1nnnn1C(N)=O)C(C)N:

| bond | radicals formed | enthalpy of homolysis (kJ/mol) |
| --- | --- | --- |
| N-H | COC(CN)C(OC(=O)c1nnnn1C([NH])=O)C(C)N + [H] | 484.9 |
| C-C | COC(CN)C(O[C]=O)C(C)N + NC(=O)n1[c]nnn1 | 447.9 |
| C-N | COC(CN)C(OC(=O)c1nnnn1[C]=O)C(C)N + [NH2] | 441.0 |
| C-H | [CH2]C(N)C(OC(=O)c1nnnn1C(N)=O)C(CN)OC + [H] | 429.7 |
| N-H | COC(CN)C(OC(=O)c1nnnn1C(N)=O)C(C)[NH] + [H] | 427.9 |
| N-H | COC(C[NH])C(OC(=O)c1nnnn1C(N)=O)C(C)N + [H] | 423.7 |
| C-O | COC(CN)C([O])C(C)N + NC(=O)n1nnnc1[C]=O | 417.7 |
| C-H | COC(CN)[C](OC(=O)c1nnnn1C(N)=O)C(C)N + [H] | 415.8 |
| C-H | [CH2]OC(CN)C(OC(=O)c1nnnn1C(N)=O)C(C)N + [H] | 409.4 |
| C-N | COC(CN)C(OC(=O)C1=NN=N[N]1)C(C)N + N[C]=O | 405.8 |
| C-O | COC([CH]C(C)N)CN + NC(=O)n1nnnc1C([O])=O | 390.0 |
| C-H | CO[C](CN)C(OC(=O)c1nnnn1C(N)=O)C(C)N + [H] | 388.5 |
| C-H | COC(CN)C(OC(=O)c1nnnn1C(N)=O)[C](C)N + [H] | 375.7 |
| C-H | COC([CH]N)C(OC(=O)c1nnnn1C(N)=O)C(C)N + [H] | 373.3 |
| C-C | CO[CH]CN + CC(N)[CH]OC(=O)c1nnnn1C(N)=O | 360.8 |
| C-N | [CH2]C(OC)C(OC(=O)c1nnnn1C(N)=O)C(C)N + [NH2] | 359.5 |
| C-N | C[CH]C(OC(=O)c1nnnn1C(N)=O)C(CN)OC + [NH2] | 357.1 |
| C-O | C[O] + CC(N)C([CH]CN)OC(=O)c1nnnn1C(N)=O | 356.8 |
| C-C | COC([CH]OC(=O)c1nnnn1C(N)=O)CN + C[CH]N | 347.4 |
| C-O | [CH3] + CC(N)C(OC(=O)c1nnnn1C(N)=O)C([O])CN | 346.5 |
| C-C | COC(CN)C([CH]N)OC(=O)c1nnnn1C(N)=O + [CH3] | 332.7 |
| C-C | CO[CH]C(OC(=O)c1nnnn1C(N)=O)C(C)N + [CH2]N | 321.6 |